# Electron affinities of radicals, calculated (isolated molecules, 298.15 K, machine-learned potential, ±0.4 kcal/mol)

radical        anion           electron affinity (kcal/mol)
[S]N1C=CNC=C1  [S-]N1C=CNC=C1  28.7